# Conformers (computed, gas phase, atoms numbered as in the SMILES, hydrogens last, ±0.4 kJ/mol)

## COC(=O)[C@H]1CC[C@@H](C(N)=O)CC1

conformer: shape, energy above the lowest (kJ/mol)
- 1: C1-O2-C3-O4 -1°; O2-C3-C5-C6 164°; C7-C8-C9-N10 -50°; C8-C9-N10-H23 -6°; C3 on C5 equatorial; C9 on C8 axial, 0.00
- 2: C1-O2-C3-O4 -1°; O2-C3-C5-C6 170°; C7-C8-C9-N10 173°; C8-C9-N10-H23 13°; C3 on C5 equatorial; C9 on C8 axial, 2.49
- 3: C1-O2-C3-O4 1°; O2-C3-C5-C6 -37°; C7-C8-C9-N10 -50°; C8-C9-N10-H23 -11°; C3 on C5 equatorial; C9 on C8 axial, 3.04
- 4: C1-O2-C3-O4 -1°; O2-C3-C5-C6 135°; C7-C8-C9-N10 66°; C8-C9-N10-H23 -11°; C3 on C5 equatorial; C9 on C8 axial, 12.28
- 5: C1-O2-C3-O4 -2°; O2-C3-C5-C6 148°; C7-C8-C9-N10 85°; C8-C9-N10-H23 -6°; hydrogen bond N10-H···O4 2.03 Å, 13.86

## COC(=O)[C@H]1CC[C@@H](C=O)CC1

- 1: C1-O2-C3-O4 1°; O2-C3-C5-C6 76°; C7-C8-C9-O10 -9°; C3 on C5 equatorial; C9 on C8 axial, 0.00
- 2: C1-O2-C3-O4 -1°; O2-C3-C5-C6 167°; C7-C8-C9-O10 -9°; C3 on C5 equatorial; C9 on C8 axial, 1.95
- 3: C1-O2-C3-O4 1°; O2-C3-C5-C6 -49°; C7-C8-C9-O10 133°; C3 on C5 equatorial; C9 on C8 axial, 2.92

## COC(=O)[C@H]1CC[C@H](C=O)CC1

- 1: C1-O2-C3-O4 -1°; O2-C3-C5-C6 162°; C7-C8-C9-O10 -124°; C3 on C5 equatorial; C9 on C8 equatorial, 0.00
- 2: C1-O2-C3-O4 1°; O2-C3-C5-C6 73°; C7-C8-C9-O10 117°; C3 on C5 equatorial; C9 on C8 equatorial, 2.66
- 3: C1-O2-C3-O4 0°; O2-C3-C5-C6 -59°; C7-C8-C9-O10 1°; C3 on C5 equatorial; C9 on C8 equatorial, 3.46
- 4: C1-O2-C3-O4 -1°; O2-C3-C5-C6 164°; C7-C8-C9-O10 -116°, 20.69
- 5: C1-O2-C3-O4 -1°; O2-C3-C5-C6 153°; C7-C8-C9-O10 -120°, 22.37

## COC(=O)[C@H]1CC[C@@H](CC#N)CC1

- 1: C1-O2-C3-O4 1°; O2-C3-C5-C6 78°; C7-C8-C9-C10 -58°; C3 on C5 equatorial; C9 on C8 axial, 0.00
- 2: C1-O2-C3-O4 -1°; O2-C3-C5-C6 151°; C7-C8-C9-C10 -62°; C3 on C5 equatorial; C9 on C8 axial, 0.75
- 3: C1-O2-C3-O4 0°; O2-C3-C5-C6 -57°; C7-C8-C9-C10 -60°; C3 on C5 equatorial; C9 on C8 axial, 3.21
- 4: C1-O2-C3-O4 -1°; O2-C3-C5-C6 -178°; C7-C8-C9-C10 66°; C3 on C5 equatorial; C9 on C8 axial, 11.49
- 5: C1-O2-C3-O4 1°; O2-C3-C5-C6 78°; C7-C8-C9-C10 -63°, 17.72

## COC(=O)[C@H]1CC[C@@H](CC(=O)O)CC1

- 1: C1-O2-C3-O4 -1°; O2-C3-C5-C6 162°; C7-C8-C9-C10 -167°; C8-C9-C10-O11 13°; C9-C10-O12-H26 -178°; C3 on C5 equatorial; C9 on C8 axial, 0.00
- 2: C1-O2-C3-O4 1°; O2-C3-C5-C6 94°; C7-C8-C9-C10 -167°; C8-C9-C10-O11 16°; C9-C10-O12-H26 -178°; C3 on C5 equatorial; C9 on C8 axial, 0.19
- 3: C1-O2-C3-O4 1°; O2-C3-C5-C6 76°; C7-C8-C9-C10 -59°; C8-C9-C10-O11 106°; C9-C10-O12-H26 178°; C3 on C5 equatorial; C9 on C8 axial, 1.31
- 4: C1-O2-C3-O4 -1°; O2-C3-C5-C6 159°; C7-C8-C9-C10 -58°; C8-C9-C10-O11 114°; C9-C10-O12-H26 179°; C3 on C5 equatorial; C9 on C8 axial, 2.52

## COC(=O)[C@H]1CC[C@@H](CC(C)=O)CC1

- 1: C1-O2-C3-O4 0°; O2-C3-C5-C6 -175°; C7-C8-C9-C10 -71°; C8-C9-C10-C11 165°; C3 on C5 axial; C9 on C8 equatorial, 0.00
- 2: C1-O2-C3-O4 0°; O2-C3-C5-C6 51°; C7-C8-C9-C10 -58°; C8-C9-C10-C11 -74°; C3 on C5 axial; C9 on C8 equatorial, 3.51
- 3: C1-O2-C3-O4 -2°; O2-C3-C5-C6 -159°; C7-C8-C9-C10 61°; C8-C9-C10-C11 -170°; C3 on C5 axial; C9 on C8 equatorial, 7.28
- 4: C1-O2-C3-O4 1°; O2-C3-C5-C6 76°; C7-C8-C9-C10 -70°; C8-C9-C10-C11 171°, 22.22
- 5: C1-O2-C3-O4 1°; O2-C3-C5-C6 96°; C7-C8-C9-C10 -167°; C8-C9-C10-C11 -170°, 22.26